Computed enthalpies of isomers of C7H11NO2 (isolated molecules, 298.15 K, ±0.009 eV)

| isomer | enthalpy above the lowest of these (eV) |
| --- | --- |
| OCC/N=C/C=C/[C@H]1CO1 | 0.000 |
| OCC/N=C\C=C\[C@H]1CO1 | 0.126 |
| OCC/N=C\C=C/[C@H]1CO1 | 0.220 |
| OCC/N=C/C=C\[C@H]1CO1 | 0.093 |